Bond strengths of OB(O)C1CC(Cl)N1, calculated (isolated molecules, 298.15 K, ±0.02 eV)

| bond | radicals formed | bond dissociation enthalpy (eV) |
| --- | --- | --- |
| B-O | hydroxyl radical ([OH]) + O[B]C1CC(Cl)N1 | 6.509 |
| C-B | O[B]O + ClC1C[CH]N1 | 4.270 |
| C-Cl | OB(O)C1C[CH]N1 + chlorine atom ([Cl]) | 3.557 |
| O-H | [O]B(O)C1CC(Cl)N1 + hydrogen atom ([H]) | 4.811 |
| C-H | OB(O)[C]1CC(Cl)N1 + hydrogen atom ([H]) | 3.673 |
| C-H | OB(O)C1[CH]C(Cl)N1 + hydrogen atom ([H]) | 4.324 |
| C-H | OB(O)C1C[C](Cl)N1 + hydrogen atom ([H]) | 4.114 |
| N-H | OB(O)C1CC(Cl)[N]1 + hydrogen atom ([H]) | 4.194 |